## Computed conformers of CC#C[C@@H]1CC[C@@H]1C(N)=O (isolated molecules, atoms numbered as in the SMILES, hydrogens last, ±0.004 eV)

conformer  shape                                  relative energy (eV)
1          C6-C7-C8-N9 174°; C7-C8-N9-H20 167°    0.000
2          C6-C7-C8-N9 -162°; C7-C8-N9-H20 26°    0.037
3          C6-C7-C8-N9 -102°; C7-C8-N9-H20 -175°  0.046
4          C6-C7-C8-N9 -76°; C7-C8-N9-H20 -176°   0.057
5          C6-C7-C8-N9 7°; C7-C8-N9-H20 -13°      0.083